Bond strengths, computed (gas phase, 298.15 K, ±0.6 kcal/mol)

**COC(=O)N1CCC(Cl)CC1**

bond  radicals formed                bond dissociation enthalpy (kcal/mol)
C-O   [CH3] + [O]C(=O)N1CCC(Cl)CC1   85.2
C-O   C[O] + O=[C]N1CCC(Cl)CC1       97.9
C-N   CO[C]=O + ClC1CC[N]CC1         97.5
C-Cl  COC(=O)N1CC[CH]CC1 + [Cl]      85.5
C-H   [CH2]OC(=O)N1CCC(Cl)CC1 + [H]  99.1
C-H   COC(=O)N1[CH]CC(Cl)CC1 + [H]   93.6
C-H   COC(=O)N1C[CH]C(Cl)CC1 + [H]   99.6
C-H   COC(=O)N1CC[C](Cl)CC1 + [H]    96.5

**NCC(O)C=CC(=O)c1cccs1**

bond  radicals formed                   bond dissociation enthalpy (kcal/mol)
C-N   [NH2] + [CH2]C(O)C=CC(=O)c1cccs1  89.6
C-C   [CH2]N + O=C(C=C[CH]O)c1cccs1     54.5
C-O   NC[CH]C=CC(=O)c1cccs1 + [OH]      81.9
C-C   NC[CH]O + [CH]=CC(=O)c1cccs1      99.4
C-C   [CH]=CC(O)CN + O=[C]c1cccs1       98.0
C-C   NCC(O)C=C[C]=O + [c]1cccs1        104.2
N-H   [NH]CC(O)C=CC(=O)c1cccs1 + [H]    102.3
C-H   N[CH]C(O)C=CC(=O)c1cccs1 + [H]    94.5
C-H   NC[C](O)C=CC(=O)c1cccs1 + [H]     68.5
O-H   NCC([O])C=CC(=O)c1cccs1 + [H]     108.4
C-H   NCC(O)[C]=CC(=O)c1cccs1 + [H]     108.8
C-H   NCC(O)C=[C]C(=O)c1cccs1 + [H]     110.0
C-H   NCC(O)C=CC(=O)c1[c]ccs1 + [H]     115.1
C-H   NCC(O)C=CC(=O)c1c[c]cs1 + [H]     115.5
C-H   NCC(O)C=CC(=O)c1cc[c]s1 + [H]     117.1

**C=CC=C(C=O)C(F)(F)F**

bond  radicals formed               bond dissociation enthalpy (kcal/mol)
C-C   [CH]=C + [CH]=C(C=O)C(F)(F)F  118.2
C-C   C=CC=[C]C(F)(F)F + [CH]=O     96.2
C-C   C=CC=[C]C=O + F[C](F)F        106.8
C-F   C=CC=C(C=O)[C](F)F + [F]      110.4
C-H   [CH]=CC=C(C=O)C(F)(F)F + [H]  111.9
C-H   C=[C]C=C(C=O)C(F)(F)F + [H]   97.3
C-H   C=C[C]=C(C=O)C(F)(F)F + [H]   102.5
C-H   C=CC=C([C]=O)C(F)(F)F + [H]   89.9

**C=CCN1CC1c1ccc(C(F)(F)F)cc1**

bond  radicals formed                        bond dissociation enthalpy (kcal/mol)
C-C   [CH]=C + [CH2]N1CC1c1ccc(C(F)(F)F)cc1  97.2
C-N   [CH2]C=C + FC(F)(F)c1ccc(C2C[N]2)cc1   66.7
C-C   C=CCN1[CH]C1 + FC(F)(F)c1cc[c]cc1      111.7
C-C   C=CCN1CC1c1cc[c]cc1 + F[C](F)F         111.2
C-F   C=CCN1CC1c1ccc([C](F)F)cc1 + [F]       119.9
C-H   [CH]=CCN1CC1c1ccc(C(F)(F)F)cc1 + [H]   111.6
C-H   C=[C]CN1CC1c1ccc(C(F)(F)F)cc1 + [H]    109.1
C-H   C=C[CH]N1CC1c1ccc(C(F)(F)F)cc1 + [H]   81.6
C-H   C=CCN1[CH]C1c1ccc(C(F)(F)F)cc1 + [H]   104.9
C-H   C=CCN1C[C]1c1ccc(C(F)(F)F)cc1 + [H]    96.9
C-H   C=CCN1CC1c1[c]cc(C(F)(F)F)cc1 + [H]    113.4
C-H   C=CCN1CC1c1c[c]c(C(F)(F)F)cc1 + [H]    114.2

**C=CC(OC=C[SiH3])c1ccc(N)cc1**

bond  radicals formed                       bond dissociation enthalpy (kcal/mol)
C-C   [CH]=C + Nc1ccc([CH]OC=C[SiH3])cc1    87.2
C-O   C=C[CH]c1ccc(N)cc1 + [O]C=C[SiH3]     45.0
C-O   C=CC([O])c1ccc(N)cc1 + [CH]=C[SiH3]   100.8
C-Si  [CH]=COC(C=C)c1ccc(N)cc1 + [SiH3]     101.6
C-C   C=C[CH]OC=C[SiH3] + Nc1cc[c]cc1       87.8
C-N   C=CC(OC=C[SiH3])c1cc[c]cc1 + [NH2]    104.5
C-H   [CH]=CC(OC=C[SiH3])c1ccc(N)cc1 + [H]  112.2
C-H   C=[C]C(OC=C[SiH3])c1ccc(N)cc1 + [H]   109.4
C-H   C=C[C](OC=C[SiH3])c1ccc(N)cc1 + [H]   79.8
C-H   C=CC(O[C]=C[SiH3])c1ccc(N)cc1 + [H]   107.1
C-H   C=CC(OC=[C][SiH3])c1ccc(N)cc1 + [H]   104.8
Si-H  C=CC(OC=C[SiH2])c1ccc(N)cc1 + [H]     90.5
C-H   C=CC(OC=C[SiH3])c1[c]cc(N)cc1 + [H]   112.6
C-H   C=CC(OC=C[SiH3])c1c[c]c(N)cc1 + [H]   113.3
N-H   C=CC(OC=C[SiH3])c1ccc([NH])cc1 + [H]  90.9

**O=S(=O)(NCS)c1cccc(C(F)(F)F)c1**

bond  radicals formed                           bond dissociation enthalpy (kcal/mol)
N-S   O=[S](=O)c1cccc(C(F)(F)F)c1 + [NH]CS      73.1
C-N   [NH]S(=O)(=O)c1cccc(C(F)(F)F)c1 + [CH2]S  82.7
C-S   [CH2]NS(=O)(=O)c1cccc(C(F)(F)F)c1 + [SH]  69.2
C-S   O=[S](=O)NCS + FC(F)(F)c1c[c]ccc1         84.5
C-C   O=S(=O)(NCS)c1c[c]ccc1 + F[C](F)F         108.9
C-F   O=S(=O)(NCS)c1cccc([C](F)F)c1 + [F]       118.7
N-H   O=S(=O)([N]CS)c1cccc(C(F)(F)F)c1 + [H]    102.8
C-H   O=S(=O)(N[CH]S)c1cccc(C(F)(F)F)c1 + [H]   92.0
S-H   O=S(=O)(NC[S])c1cccc(C(F)(F)F)c1 + [H]    87.8
C-H   O=S(=O)(NCS)c1[c]ccc(C(F)(F)F)c1 + [H]    114.8
C-H   O=S(=O)(NCS)c1c[c]cc(C(F)(F)F)c1 + [H]    113.8
C-H   O=S(=O)(NCS)c1cc[c]c(C(F)(F)F)c1 + [H]    114.7
C-H   O=S(=O)(NCS)c1[c]c(C(F)(F)F)ccc1 + [H]    115.5

**C#CCc1cc(CC(=O)O)n[nH]1**

bond  radicals formed                   bond dissociation enthalpy (kcal/mol)
C-C   [C]#C + [CH2]c1cc(CC(=O)O)n[nH]1  112.7
C-C   C#C[CH2] + O=C(O)Cc1c[c][nH]n1    99.3
C-C   C#CCc1c[c]n[nH]1 + [CH2]C(=O)O    104.5
C-C   C#CCc1cc([CH2])n[nH]1 + O=[C]O    82.5
C-O   C#CCc1cc(C[C]=O)n[nH]1 + [OH]     109.2
C-H   [C]#CCc1cc(CC(=O)O)n[nH]1 + [H]   133.9
C-H   C#C[CH]c1cc(CC(=O)O)n[nH]1 + [H]  80.0
C-H   C#CCc1[c]c(CC(=O)O)n[nH]1 + [H]   121.0
C-H   C#CCc1cc([CH]C(=O)O)n[nH]1 + [H]  85.8
O-H   C#CCc1cc(CC([O])=O)n[nH]1 + [H]   109.2
N-H   C#CCC1=CC(CC(=O)O)=N[N]1 + [H]    106.8